## Conformers (calculated, gas phase, atoms numbered as in the SMILES, hydrogens last, from a machine-learned potential, ±0.4 kJ/mol)

### C=C[C@@H](O/C=C\C)c1ccccc1

conformer  shape                                                                     energy above the lowest (kJ/mol)
1          C1-C2-C3-O4 -133°; C2-C3-O4-C5 -170°; C3-O4-C5-C6 177°; C2-C3-C8-C9 102°  0.00
2          C1-C2-C3-O4 -1°; C2-C3-O4-C5 -172°; C3-O4-C5-C6 174°; C2-C3-C8-C9 -74°    0.17
3          C1-C2-C3-O4 122°; C2-C3-O4-C5 -69°; C3-O4-C5-C6 170°; C2-C3-C8-C9 79°     1.32
4          C1-C2-C3-O4 122°; C2-C3-O4-C5 -70°; C3-O4-C5-C6 -171°; C2-C3-C8-C9 -89°   1.47
5          C1-C2-C3-O4 -5°; C2-C3-O4-C5 -76°; C3-O4-C5-C6 177°; C2-C3-C8-C9 116°     2.13

### C=C[C@@H](O/C=C/C1CC1)B(O)O

conformer  shape                                                                                     energy above the lowest (kJ/mol)
1          C1-C2-C3-O4 -5°; C2-C3-O4-C5 -167°; C3-O4-C5-C6 -2°; C5-C6-C7-C8 -31°; C2-C3-B10-O11 79°  0.00
2          C1-C2-C3-O4 127°; C2-C3-O4-C5 -67°; C3-O4-C5-C6 169°; C5-C6-C7-C8 29°; C2-C3-B10-O11 60°  2.64
3          C1-C2-C3-O4 135°; C2-C3-O4-C5 -171°; C3-O4-C5-C6 -1°; C5-C6-C7-C8 30°; C2-C3-B10-O11 88°  3.85

### C=C[C@@H](O/C=C\C1CC1)B(O)O

conformer  shape                                                                                        energy above the lowest (kJ/mol)
1          C1-C2-C3-O4 128°; C2-C3-O4-C5 -69°; C3-O4-C5-C6 -173°; C5-C6-C7-C8 -147°; C2-C3-B10-O11 59°  0.00
2          C1-C2-C3-O4 -2°; C2-C3-O4-C5 -160°; C3-O4-C5-C6 -139°; C5-C6-C7-C8 -164°; C2-C3-B10-O11 66°  1.48
3          C1-C2-C3-O4 138°; C2-C3-O4-C5 -69°; C3-O4-C5-C6 -168°; C5-C6-C7-C8 -145°; C2-C3-B10-O11 34°  13.59

### C=C[C@@H](O/C=C/C1CC1)C1CC1

conformer  shape                                                                                      energy above the lowest (kJ/mol)
1          C1-C2-C3-O4 133°; C2-C3-O4-C5 -77°; C3-O4-C5-C6 0°; C5-C6-C7-C8 32°; C2-C3-C10-C11 -157°   0.00
2          C1-C2-C3-O4 134°; C2-C3-O4-C5 -77°; C3-O4-C5-C6 1°; C5-C6-C7-C8 -32°; C2-C3-C10-C11 -156°  0.14
3          C1-C2-C3-O4 -14°; C2-C3-O4-C5 -79°; C3-O4-C5-C6 8°; C5-C6-C7-C8 -145°; C2-C3-C10-C11 -46°  0.34
4          C1-C2-C3-O4 -6°; C2-C3-O4-C5 -76°; C3-O4-C5-C6 175°; C5-C6-C7-C8 30°; C2-C3-C10-C11 86°    0.95
5          C1-C2-C3-O4 123°; C2-C3-O4-C5 -68°; C3-O4-C5-C6 -178°; C5-C6-C7-C8 29°; C2-C3-C10-C11 88°  1.61

### C=C[C@@H](O/C=C\C1CC1)C1CC1

conformer  shape                                                                                         energy above the lowest (kJ/mol)
1          C1-C2-C3-O4 -5°; C2-C3-O4-C5 -76°; C3-O4-C5-C6 177°; C5-C6-C7-C8 -143°; C2-C3-C10-C11 86°     0.00
2          C1-C2-C3-O4 124°; C2-C3-O4-C5 -70°; C3-O4-C5-C6 170°; C5-C6-C7-C8 146°; C2-C3-C10-C11 -85°    0.33
3          C1-C2-C3-O4 124°; C2-C3-O4-C5 -68°; C3-O4-C5-C6 -178°; C5-C6-C7-C8 145°; C2-C3-C10-C11 87°    0.62
4          C1-C2-C3-O4 120°; C2-C3-O4-C5 -73°; C3-O4-C5-C6 166°; C5-C6-C7-C8 -118°; C2-C3-C10-C11 -156°  6.01
5          C1-C2-C3-O4 124°; C2-C3-O4-C5 -71°; C3-O4-C5-C6 178°; C5-C6-C7-C8 120°; C2-C3-C10-C11 -156°   6.23